Calculated enthalpies of homolysis (isolated molecules, 298.15 K, machine-learned potential, ±1.9 kJ/mol)

**ONc1c[nH]nn1**

| bond | radicals formed | enthalpy of homolysis (kJ/mol) |
| --- | --- | --- |
| C-H | ONc1[c][nH]nn1 + [H] (hydrogen atom) | 483 |
| N-H | ONC1=C[N]N=N1 + [H] (hydrogen atom) | 387 |
| C-N | [NH]O + [c]1c[nH]nn1 | 378 |
| N-H | O[N]c1c[nH]nn1 + [H] (hydrogen atom) | 320 |
| O-H | [O]Nc1c[nH]nn1 + [H] (hydrogen atom) | 306 |
| N-O | [OH] (hydroxyl radical) + [NH]c1c[nH]nn1 | 205 |

**ONc1cc(F)cnn1**

| bond | radicals formed | enthalpy of homolysis (kJ/mol) |
| --- | --- | --- |
| C-F | ONc1c[c]cnn1 + [F] (fluorine atom) | 521 |
| C-H | ONc1[c]c(F)cnn1 + [H] (hydrogen atom) | 483 |
| C-H | ONc1cc(F)[c]nn1 + [H] (hydrogen atom) | 463 |
| C-N | [NH]O + Fc1c[c]nnc1 | 361 |
| N-H | O[N]c1cc(F)cnn1 + [H] (hydrogen atom) | 325 |
| O-H | [O]Nc1cc(F)cnn1 + [H] (hydrogen atom) | 307 |
| N-O | [OH] (hydroxyl radical) + [NH]c1cc(F)cnn1 | 231 |